## Bond strengths (computed, gas phase, 298.15 K, machine-learned potential, ±1.9 kJ/mol)

### N#CCSCC(=O)O

bond: radicals formed; bond dissociation enthalpy (kJ/mol)
C-S: [CH2]C#N + O=C(O)C[S]; 279
C-S: N#CC[S] + [CH2]C(=O)O; 297
C-C: [CH2]SCC#N + O=[C]O; 357
C-H: N#C[CH]SCC(=O)O + hydrogen atom, [H]; 362
C-H: N#CCS[CH]C(=O)O + hydrogen atom, [H]; 368
C-O: N#CCSC[C]=O + hydroxyl radical, [OH]; 454
O-H: N#CCSCC([O])=O + hydrogen atom, [H]; 461
C-C: [C]#N + [CH2]SCC(=O)O; 469

### N#CCSCC(N)=O

C-S: [CH2]C#N + NC(=O)C[S]; 269
C-S: N#CC[S] + [CH2]C(N)=O; 303
C-C: [CH2]SCC#N + N[C]=O; 339
C-H: N#C[CH]SCC(N)=O + hydrogen atom, [H]; 353
C-H: N#CCS[CH]C(N)=O + hydrogen atom, [H]; 371
C-N: N#CCSC[C]=O + amino radical, [NH2]; 413
C-C: [C]#N + [CH2]SCC(N)=O; 463
N-H: N#CCSCC([NH])=O + hydrogen atom, [H]; 473

### N#CCSCC=O

C-S: [CH2]C#N + O=CC[S]; 274
C-S: N#CC[S] + [CH2]C=O; 287
C-C: [CH2]SCC#N + formyl radical, [CH]=O; 322
C-H: N#CCS[CH]C=O + hydrogen atom, [H]; 356
C-H: N#C[CH]SCC=O + hydrogen atom, [H]; 362
C-H: N#CCSC[C]=O + hydrogen atom, [H]; 373
C-C: [C]#N + [CH2]SCC=O; 465

### N#CCSCCN

C-S: [CH2]C#N + NCC[S]; 275
C-C: [CH2]SCC#N + [CH2]N; 327
C-S: N#CC[S] + [CH2]CN; 327
C-H: N#C[CH]SCCN + hydrogen atom, [H]; 355
C-N: [CH2]CSCC#N + amino radical, [NH2]; 359
C-H: N#CCSC[CH]N + hydrogen atom, [H]; 374
C-H: N#CCS[CH]CN + hydrogen atom, [H]; 395
N-H: N#CCSCC[NH] + hydrogen atom, [H]; 419
C-C: [C]#N + [CH2]SCCN; 469